Conformers, calculated (gas phase, atoms numbered as in the SMILES, hydrogens last, ±0.1 kcal/mol)

**COC(=O)CN(C)C(=O)C[SiH3]**

conformer: shape | ΔE (kcal/mol)
1: C1-O2-C3-O4 -1°; O2-C3-C5-N6 -173°; C3-C5-N6-C7 -82°; C5-N6-C8-O9 11°; N6-C8-C10-Si11 90° | 0.00
2: C1-O2-C3-O4 1°; O2-C3-C5-N6 173°; C3-C5-N6-C7 80°; C5-N6-C8-O9 -10°; N6-C8-C10-Si11 175° | 0.05
3: C1-O2-C3-O4 -1°; O2-C3-C5-N6 -173°; C3-C5-N6-C7 -79°; C5-N6-C8-O9 11°; N6-C8-C10-Si11 -81° | 0.16
4: C1-O2-C3-O4 -3°; O2-C3-C5-N6 -5°; C3-C5-N6-C7 85°; C5-N6-C8-O9 -9°; N6-C8-C10-Si11 -89° | 1.07

**CNc1ccc(OC(=O)c2cccc(C(=O)OC)c2)cc1**

1: C1-N2-C3-C4 -163°; C5-C6-O7-C8 75°; C6-O7-C8-O9 0°; O7-C8-C10-C11 -179°; C13-C14-C15-O16 0° | 0.00
2: C1-N2-C3-C4 -163°; C5-C6-O7-C8 95°; C6-O7-C8-O9 0°; O7-C8-C10-C11 0°; C13-C14-C15-O16 0° | 0.16
3: C1-N2-C3-C4 18°; C5-C6-O7-C8 60°; C6-O7-C8-O9 -1°; O7-C8-C10-C11 1°; C13-C14-C15-O16 -1° | 0.26
4: C1-N2-C3-C4 19°; C5-C6-O7-C8 -89°; C6-O7-C8-O9 0°; O7-C8-C10-C11 180°; C13-C14-C15-O16 -180° | 0.32
5: C1-N2-C3-C4 19°; C5-C6-O7-C8 -91°; C6-O7-C8-O9 0°; O7-C8-C10-C11 1°; C13-C14-C15-O16 180° | 0.63

**CO[C@@H]1CSC[C@H]1N(C)C(F)F**

1: C1-O2-C3-C4 -151°; C6-C7-N8-C9 52°; C7-N8-C10-F11 -165° | 0.00
2: C1-O2-C3-C4 -79°; C6-C7-N8-C9 -148°; C7-N8-C10-F11 85° | 0.03
3: C1-O2-C3-C4 -72°; C6-C7-N8-C9 56°; C7-N8-C10-F11 -165° | 0.25
4: C1-O2-C3-C4 -158°; C6-C7-N8-C9 63°; C7-N8-C10-F11 163° | 1.15
5: C1-O2-C3-C4 -79°; C6-C7-N8-C9 41°; C7-N8-C10-F11 -164° | 1.34